## Reaction thermochemistry, calculated (isolated molecules, 298.15 K, machine-learned potential, ±3 kJ/mol)

reaction: type | ΔH (kJ/mol)
O=C(O)CNc1ccc([N+](=O)[O-])c(Cl)c1 + Cl → O=C(O)CNc1ccc([N+](=O)[O-])cc1 + ClCl: reverse of the chlorination of the aromatic ring | 92
COC(=O)CNc1ccc([N+](=O)[O-])cc1 + O → O=C(O)CNc1ccc([N+](=O)[O-])cc1 + CO: reverse of the esterification with methanol | 23
O=C(O)CNc1ccc([N+](=O)[O-])cc1Cl + Cl → O=C(O)CNc1ccc([N+](=O)[O-])cc1 + ClCl: reverse of the chlorination of the aromatic ring | 122
O=C(O)CNc1ccc([N+](=O)[O-])c([N+](=O)[O-])c1 + O → O=C(O)CNc1ccc([N+](=O)[O-])cc1 + O[N+](=O)[O-]: reverse of the nitration of the aromatic ring with nitric acid | 81
CNc1ccc([N+](=O)[O-])cc1 + O=C=O → O=C(O)CNc1ccc([N+](=O)[O-])cc1: reverse of the loss of carbon dioxide | 26
CCNc1ccc([N+](=O)[O-])cc1 + O=CO → O=C(O)CNc1ccc([N+](=O)[O-])cc1 + C: reverse of the exchange of groups with methane | -35
O=C(O)CNc1ccc([N+](=O)[O-])cc1[N+](=O)[O-] + O → O=C(O)CNc1ccc([N+](=O)[O-])cc1 + O[N+](=O)[O-]: reverse of the nitration of the aromatic ring with nitric acid | 120
O=C(O)C(Cl)Nc1ccc([N+](=O)[O-])cc1 + Cl → O=C(O)CNc1ccc([N+](=O)[O-])cc1 + ClCl: reverse of the chlorination of a saturated carbon | 119
CNc1ccccc1 + O=C=O → O=C(O)CNc1ccccc1: reverse of the loss of carbon dioxide | 24
COC(=O)CNc1ccccc1 + O → O=C(O)CNc1ccccc1 + CO: reverse of the esterification with methanol | 21
O=C(O)CNc1ccccc1Cl + Cl → O=C(O)CNc1ccccc1 + ClCl: reverse of the chlorination of the aromatic ring | 127
O=C(O)CNc1ccc([N+](=O)[O-])cc1 + O → O=C(O)CNc1ccccc1 + O[N+](=O)[O-]: reverse of the nitration of the aromatic ring with nitric acid | 137
CCNc1ccccc1 + O=CO → O=C(O)CNc1ccccc1 + C: reverse of the exchange of groups with methane | -37
O=C(O)C(Cl)Nc1ccccc1 + Cl → O=C(O)CNc1ccccc1 + ClCl: reverse of the chlorination of a saturated carbon | 119
O=C(O)CNc1ccc(Cl)cc1 + Cl → O=C(O)CNc1ccccc1 + ClCl: reverse of the chlorination of the aromatic ring | 122
CNC(=O)CNc1ccccc1 + O → O=C(O)CNc1ccccc1 + CN: reverse of the condensation of the acid with methylamine | 36
CNC(=O)CNc1cccs1 + O → O=C(O)CNc1cccs1 + CN: reverse of the condensation of the acid with methylamine | 36
COC(=O)CNc1cccs1 + O → O=C(O)CNc1cccs1 + CO: reverse of the esterification with methanol | 22
CC(=O)O + CNc1cccs1 → O=C(O)CNc1cccs1 + C: reverse of the exchange of groups with methane | -12
O=C(O)CNc1ccc([N+](=O)[O-])s1 + O → O=C(O)CNc1cccs1 + O[N+](=O)[O-]: reverse of the nitration of the aromatic ring with nitric acid | 121
O=C(O)C(Cl)Nc1cccs1 + Cl → O=C(O)CNc1cccs1 + ClCl: reverse of the chlorination of a saturated carbon | 123
O=C(O)CNc1sccc1[N+](=O)[O-] + O → O=C(O)CNc1cccs1 + O[N+](=O)[O-]: reverse of the nitration of the aromatic ring with nitric acid | 144
O=C(O)CNc1ccc(Cl)s1 + Cl → O=C(O)CNc1cccs1 + ClCl: reverse of the chlorination of the aromatic ring | 106
CCNc1cccs1 + O=CO → O=C(O)CNc1cccs1 + C: reverse of the exchange of groups with methane | -35
O=C(O)CNc1ccnc(Cl)c1 + Cl → O=C(O)CNc1ccncc1 + ClCl: reverse of the chlorination of the aromatic ring | 132
CCNc1ccncc1 + O=CO → O=C(O)CNc1ccncc1 + C: reverse of the exchange of groups with methane | -36
CNc1ccncc1 + O=C=O → O=C(O)CNc1ccncc1: reverse of the loss of carbon dioxide | 26
COC(=O)CNc1ccncc1 + O → O=C(O)CNc1ccncc1 + CO: reverse of the esterification with methanol | 22
O=C(O)CNc1ccncc1[N+](=O)[O-] + O → O=C(O)CNc1ccncc1 + O[N+](=O)[O-]: reverse of the nitration of the aromatic ring with nitric acid | 123
CNC(=O)CNc1ccncc1 + O → O=C(O)CNc1ccncc1 + CN: reverse of the condensation of the acid with methylamine | 33
O=C(O)CNc1ccnc([N+](=O)[O-])c1 + O → O=C(O)CNc1ccncc1 + O[N+](=O)[O-]: reverse of the nitration of the aromatic ring with nitric acid | 125
O=C(O)C(Cl)Nc1ccncc1 + Cl → O=C(O)CNc1ccncc1 + ClCl: reverse of the chlorination of a saturated carbon | 120
CC(=O)O + CNC=O → O=CNCC(=O)O + C: reverse of the exchange of groups with methane | -14
O=C(O)CNC(=O)O + O → O=CNCC(=O)O + OO: reverse of the oxidation of the C(=O)-H group with hydrogen peroxide | 348
CNC(=O)CNC=O + O → O=CNCC(=O)O + CN: reverse of the condensation of the acid with methylamine | 33
O=CNC(Cl)C(=O)O + Cl → O=CNCC(=O)O + ClCl: reverse of the chlorination of a saturated carbon | 108
CCNC=O + O=CO → O=CNCC(=O)O + C: reverse of the exchange of groups with methane | -37
COC(=O)CNC=O + O → O=CNCC(=O)O + CO: reverse of the esterification with methanol | 22
NCC(=O)O + O=CO → O=CNCC(=O)O + O: reverse of the hydrolysis of the C(=O)-N bond | -26
CNC=O + O=C=O → O=CNCC(=O)O: reverse of the loss of carbon dioxide | 24
C#CC(N)(Cl)C(=O)O + Cl → C#CC(N)C(=O)O + ClCl: reverse of the chlorination of a saturated carbon | 120
C#CCN + O=C=O → C#CC(N)C(=O)O: reverse of the loss of carbon dioxide | 36
C=CC(N)C(=O)O → C#CC(N)C(=O)O + [H][H]: reverse of the hydrogenation of the C#C bond to C=C | 184
C#CC(N)C(=O)OC + O → C#CC(N)C(=O)O + CO: reverse of the esterification with methanol | 23
C#CC(C)N + O=CO → C#CC(N)C(=O)O + C: reverse of the exchange of groups with methane | -21
C#C + CC(N)C(=O)O → C#CC(N)C(=O)O + C: reverse of the exchange of groups with methane | -7
C#CC(N)C(=O)NC + O → C#CC(N)C(=O)O + CN: reverse of the condensation of the acid with methylamine | 40
C#C + CC(N[N+](=O)[O-])C(=O)O → C#CC(N[N+](=O)[O-])C(=O)O + C: reverse of the exchange of groups with methane | -1
C#CC(Cl)(N[N+](=O)[O-])C(=O)O + Cl → C#CC(N[N+](=O)[O-])C(=O)O + ClCl: reverse of the chlorination of a saturated carbon | 84
C#CCN[N+](=O)[O-] + O=C=O → C#CC(N[N+](=O)[O-])C(=O)O: reverse of the loss of carbon dioxide | 40
C#CCN[N+](=O)[O-] + CC(=O)O → C#CC(N[N+](=O)[O-])C(=O)O + C: reverse of the exchange of groups with methane | 2
C#CC(N[N+](=O)[O-])C(=O)NC + O → C#CC(N[N+](=O)[O-])C(=O)O + CN: reverse of the condensation of the acid with methylamine | 43
C=CC(N[N+](=O)[O-])C(=O)O → C#CC(N[N+](=O)[O-])C(=O)O + [H][H]: reverse of the hydrogenation of the C#C bond to C=C | 186
C#CC(N[N+](=O)[O-])C(=O)OC + O → C#CC(N[N+](=O)[O-])C(=O)O + CO: reverse of the esterification with methanol | 25
C#CCC(NC(C)C)C(=O)OC + O → C#CCC(NC(C)C)C(=O)O + CO: reverse of the esterification with methanol | 8
C#CCC(C)NC(C)C + O=CO → C#CCC(NC(C)C)C(=O)O + C: reverse of the exchange of groups with methane | -39
C#CCC(NC(C)C)C(=O)NC + O → C#CCC(NC(C)C)C(=O)O + CN: reverse of the condensation of the acid with methylamine | 38
C#CCCNC(C)C + O=C=O → C#CCC(NC(C)C)C(=O)O: reverse of the loss of carbon dioxide | 21
C=CCC(NC(C)C)C(=O)O → C#CCC(NC(C)C)C(=O)O + [H][H]: reverse of the hydrogenation of the C#C bond to C=C | 171
C#CC(Cl)C(NC(C)C)C(=O)O + Cl → C#CCC(NC(C)C)C(=O)O + ClCl: reverse of the chlorination of a saturated carbon | 110
C#CCC(NC(C)(C)Cl)C(=O)O + Cl → C#CCC(NC(C)C)C(=O)O + ClCl: reverse of the chlorination of a saturated carbon | 148
C#C + CCC(NC(C)C)C(=O)O → C#CCC(NC(C)C)C(=O)O + C: reverse of the exchange of groups with methane | -30